Electron affinities of radicals, computed (isolated molecules, 298.15 K, machine-learned potential, ±0.5 kcal/mol)

| radical | anion | electron affinity (kcal/mol) |
| --- | --- | --- |
| [CH2]C(=O)C1=CC(B(O)O)C1 | [CH2-]C(=O)C1=CC(B(O)O)C1 | 50.3 |
| CC(=O)C1=CC(B([O])O)C1 | CC(=O)C1=CC(B([O-])O)C1 | 78.2 |
| [CH2]C(=O)C1=CCC1 | [CH2-]C(=O)C1=CCC1 | 45.3 |